Calculated conformers of N[SiH2]C[N+](=O)[O-] (isolated molecules, atoms numbered as in the SMILES, hydrogens last, ±0.4 kJ/mol)

conformer: shape | ΔE (kJ/mol)
1: H7-N1-Si2-C3 81°; N1-Si2-C3-N4 70°; Si2-C3-N4-O5 -75° | 0.0
2: H7-N1-Si2-C3 -82°; N1-Si2-C3-N4 -180°; Si2-C3-N4-O5 -89° | 3.3
3: H7-N1-Si2-C3 97°; N1-Si2-C3-N4 166°; Si2-C3-N4-O5 -104° | 3.5